Electron affinities of radicals, calculated (isolated molecules, 298.15 K, ±0.5 kcal/mol):

| radical | anion | electron affinity (kcal/mol) |
| --- | --- | --- |
| C=CCCC(=S)CC[O] | C=CCCC(=S)CC[O-] | 60.5 |
| [CH2]C(=O)OC(=S)CC#CC | [CH2-]C(=O)OC(=S)CC#CC | 63.0 |
| [CH2]C(=O)C(=S)Cc1ccc([N+](=O)[O-])cc1 | [CH2-]C(=O)C(=S)Cc1ccc([N+](=O)[O-])cc1 | 66.2 |
| CC#CCC([O])=S | CC#CCC([O-])=S | 67.1 |
| C=CCCC(=S)C([NH])=O | C=CCCC(=S)C([NH-])=O | 76.4 |